# Proton affinities (calculated, isolated molecules, 298.15 K, ±0.02 eV)

## CSC(N)C(=O)NCO

ion formed	atom	proton affinity (eV)
CSC([NH3+])C(=O)NCO	N	9.494
CSC(N)C(=[OH+])NCO	O	9.349
C[SH+]C(N)C(=O)NCO	S	8.838

## O=C1CCC(C(=O)O)CC1O

ion formed	atom	proton affinity (eV)
O=C1CCC(C(=O)O)CC1[OH2+]	O	8.804
O=C(O)C1CCC(=[OH+])C(O)C1	O	8.673

## COC(=O)C1(F)CCSCCC(C)O1

ion formed	atom	proton affinity (eV)
COC(=O)C1(F)CC[SH+]CCC(C)O1	S	8.886
COC(=[OH+])C1(F)CCSCCC(C)O1	O	8.752
COC(=O)C1(F)CCSCCC(C)[OH+]1	O	8.704
C[OH+]C(=O)C1(F)CCSCCC(C)O1	O	8.115

## C=C(C)N1C=CNC=C1

ion formed	atom	proton affinity (eV)
C=C(C)[NH+]1C=CNC=C1	N	9.720
C=C(C)N1C=C[NH2+]C=C1	N	9.534